# Computed geometry and vibrations (isolated molecules, Å, at the energy minimum)

## CCBCSC, C4H11BS

17
CCBCSC
H 2.7359 -1.9709 1.5530
C -0.7537 1.2346 -0.7737
H 3.4000 -2.3861 -0.0364
H 0.2079 1.7491 -0.6424
H 0.4543 -0.6577 1.8435
H -1.8800 0.3315 1.1465
H -2.0191 2.8843 -0.1563
C 0.1399 -0.8255 0.8068
H -2.8244 1.7212 -1.1933
H -0.3680 -1.7972 0.8096
C 2.4829 -2.2305 0.5268
B -0.9175 0.2703 0.4362
H -1.6819 2.8676 -1.8838
H -0.5782 0.6135 -1.6621
C -1.8792 2.2346 -1.0198
H 1.8987 -3.1485 0.5130
S 1.5824 -0.8903 -0.2677

Vibrational wavenumbers, cm⁻¹: 24, 44, 108, 131, 190, 206, 222, 265, 454, 507, 592, 679, 749, 861, 871, 950, 974, 986, 1020, 1026, 1065, 1121, 1179, 1231, 1270, 1357, 1362, 1410, 1417, 1425, 1476, 1490, 1509, 1515, 2579, 2989, 2994, 3016, 3032, 3038, 3039, 3110, 3112, 3124, 3143
Zero-point energy: 376 kJ/mol
Entropy at 298.15 K (vibrations below 60 cm^-1 counted as 60): 394.8 J/(mol K)
Rotational constants (GHz): 8.971, 1.111, 1.013

## CC(C)(C#CC(F)(F)c1cc2nn[nH]c2nn1)CC#N, C12H10F2N6

30
CC(C)(C#CC(F)(F)c1cc2nn[nH]c2nn1)CC#N
C 1.6081 1.2394 2.6001
N -2.7975 -3.3838 -1.5710
H -2.4389 -4.2813 -1.8442
N -1.0353 -1.8246 -2.1501
N -4.2602 -2.0562 -0.6944
C 0.1331 1.7355 -0.5424
C -2.2226 -2.1601 -1.6486
C 2.1856 -0.5395 0.9030
H -3.4984 0.7864 -0.5767
H 3.3211 2.7199 1.0475
N -4.0129 -3.2900 -0.9916
C 0.9127 -1.2493 1.0344
N -0.7355 -0.5478 -2.0617
H 2.9014 -0.9581 1.6114
C -2.8518 0.0363 -1.0032
C -1.0279 1.7367 -1.4309
C 3.3900 1.6477 0.8748
C -1.6007 0.3344 -1.5158
H 0.6661 0.7395 2.8196
H 1.4787 2.3068 2.7670
F -1.9820 2.5825 -0.9572
C 2.0434 0.9807 1.1563
H 3.6987 1.4851 -0.1565
H 4.1509 1.2383 1.5395
C 1.0169 1.4708 0.2326
H 2.5620 -0.7108 -0.1056
F -0.6971 2.1850 -2.6638
H 2.3713 0.8705 3.2858
C -3.1710 -1.3096 -1.0809
N -0.1083 -1.7843 1.1228

Vibrational wavenumbers, cm⁻¹: 19, 24, 42, 68, 73, 100, 122, 159, 170, 185, 240, 245, 255, 272, 280, 322, 324, 348, 373, 373, 394, 448, 468, 483, 493, 518, 536, 588, 591, 603, 641, 681, 710, 731, 790, 810, 823, 898, 909, 930, 948, 966, 975, 998, 1006, 1046, 1048, 1055, 1127, 1175, 1187, 1200, 1202, 1230, 1249, 1257, 1304, 1321, 1327, 1346, 1404, 1407, 1420, 1428, 1468, 1492, 1497, 1507, 1511, 1520, 1622, 1642, 2297, 2316, 3040, 3042, 3059, 3112, 3121, 3124, 3134, 3136, 3238, 3672
Zero-point energy: 563 kJ/mol
Entropy at 298.15 K (vibrations below 60 cm^-1 counted as 60): 570.4 J/(mol K)
Rotational constants (GHz): 0.543, 0.247, 0.199

## O=C(O[C@H](F)Oc1csnn1)c1cc(F)n(/C=N/O)n1, C8H5F2N5O4S

25
O=C(O[C@H](F)Oc1csnn1)c1cc(F)n(/C=N/O)n1
S 4.4940 1.2086 -4.5474
N 3.9894 1.7480 -2.2054
N 4.9770 1.7415 -3.0424
C 0.7809 -0.3156 0.2460
C -1.8268 -2.1409 1.9286
H 2.7273 1.1725 -0.2566
H -6.1234 -0.9401 3.5325
F -2.5095 -3.0948 2.5094
F 1.7062 2.8683 -0.4874
C -3.5719 -0.3466 2.1970
N -4.4271 -1.0700 2.7939
H -3.6901 0.7010 1.9533
C -0.4197 -0.8297 0.9235
C 2.8986 0.9658 -4.0747
O 0.6757 0.9985 -0.0571
O 1.6852 1.2544 -2.0285
O 1.7440 -0.9913 0.0001
C 2.8271 1.3186 -2.7525
N -1.4748 -0.0657 1.1704
O -5.5531 -0.3051 3.0936
C 1.7976 1.5424 -0.6753
C -0.5803 -2.1571 1.3795
H 0.1099 -2.9761 1.3123
N -2.3469 -0.8876 1.7952
H 2.1105 0.6010 -4.7079

Vibrational wavenumbers, cm⁻¹: 13, 18, 35, 44, 54, 70, 92, 114, 147, 152, 173, 230, 264, 281, 323, 340, 352, 369, 378, 408, 454, 484, 521, 531, 594, 614, 635, 649, 661, 680, 730, 756, 763, 786, 826, 836, 855, 887, 901, 938, 1000, 1007, 1019, 1090, 1096, 1136, 1164, 1188, 1223, 1251, 1263, 1266, 1302, 1364, 1391, 1418, 1430, 1467, 1518, 1533, 1564, 1635, 1716, 1800, 3166, 3198, 3278, 3297, 3843
Zero-point energy: 398 kJ/mol
Entropy at 298.15 K (vibrations below 60 cm^-1 counted as 60): 579.1 J/(mol K)
Rotational constants (GHz): 0.974, 0.101, 0.097

## CC(=O)C(=O)C[Si](C)(C)C, C7H14O2Si

24
CC(=O)C(=O)C[Si](C)(C)C
H 3.9183 -0.8145 -1.1420
C -2.7394 1.2027 -0.0196
H -2.3492 -1.8737 1.2499
Si -1.2623 0.0895 0.2092
C 2.2877 0.4320 -0.5702
H -0.0142 1.3290 -1.5243
H -2.3966 -1.9893 -0.5102
H 0.1047 1.6055 1.6171
C -0.1674 0.2674 -1.3357
C -1.7772 -1.6955 0.3381
H -0.6954 -0.2034 -2.1648
H 3.3509 -1.0785 0.4858
C 1.1305 -0.4181 -1.1327
H -3.2843 0.9521 -0.9305
C 3.5539 -0.3036 -0.2526
C -0.2878 0.5934 1.7177
H 4.2937 0.3962 0.1213
H -3.4303 1.1047 0.8191
H -0.9041 -2.3492 0.3509
H -0.9186 0.5577 2.6073
H 0.5574 -0.0757 1.8903
O 1.3290 -1.6003 -1.3328
H -2.4377 2.2488 -0.0841
O 2.1386 1.6225 -0.4072

Vibrational wavenumbers, cm⁻¹: 30, 39, 65, 104, 122, 150, 159, 165, 174, 190, 214, 222, 251, 271, 373, 397, 528, 534, 586, 657, 680, 683, 703, 714, 727, 740, 791, 836, 869, 876, 888, 957, 1028, 1074, 1132, 1175, 1291, 1293, 1300, 1314, 1400, 1440, 1456, 1458, 1460, 1466, 1469, 1471, 1472, 1477, 1737, 1766, 3026, 3029, 3029, 3056, 3065, 3104, 3112, 3113, 3116, 3116, 3120, 3128, 3138, 3174
Zero-point energy: 513 kJ/mol
Entropy at 298.15 K (vibrations below 60 cm^-1 counted as 60): 493.7 J/(mol K)
Rotational constants (GHz): 1.796, 0.722, 0.643

## O=C(Nc1cc(C(F)F)co1)N[C@H]1CSC[C@H]2CCC[C@H]21, C14H18F2N2O2S

39
O=C(Nc1cc(C(F)F)co1)N[C@H]1CSC[C@H]2CCC[C@H]21
C -2.3523 -0.2592 -4.0156
C -0.0713 1.3209 0.8887
C 0.3447 1.6076 3.6255
O 1.1112 2.8549 -1.1388
F -2.0541 -3.4533 -2.8006
H 0.8190 -0.8782 4.0867
C 1.1186 0.5266 1.4245
H 2.5350 -0.5135 4.2763
H 0.3358 2.6537 3.3206
C -0.3665 -0.9098 -3.2332
H -3.0283 -2.8516 -4.4278
H 0.4944 1.5852 4.7054
H -2.1373 1.7468 1.2748
H 2.3506 1.4355 2.9622
C 1.9784 -1.4920 2.3855
C -2.0402 -2.7695 -3.9782
N -0.2430 1.1198 -0.5418
O -1.6680 0.8570 -3.6803
H 2.9982 -1.3635 2.0154
H -0.0209 -1.3133 1.6247
C -1.6183 -1.3692 -3.7565
S -1.2966 0.8919 3.3708
C 0.4714 1.8645 -1.4287
C 1.7164 -0.5489 3.5589
C 1.4460 0.8251 2.9178
H 1.9782 0.8275 0.8212
N 0.4279 1.4100 -2.7502
H 0.4819 -1.4996 -2.9350
H 0.1434 2.3818 1.0103
H 1.8462 -2.5412 2.6438
H -3.3343 -0.1135 -4.4278
F -1.1528 -3.4137 -4.7826
H -1.7649 0.0259 1.2121
H -0.5714 0.2185 -0.8478
C 0.9853 -0.9990 1.3361
C -0.4471 0.4432 -3.2061
H 1.1889 -1.3824 0.3358
C -1.4027 0.9955 1.5577
H 0.7985 2.0797 -3.4038

Vibrational wavenumbers, cm⁻¹: 12, 15, 31, 38, 51, 70, 74, 84, 122, 162, 164, 206, 226, 240, 270, 325, 342, 361, 378, 410, 419, 452, 470, 474, 480, 513, 559, 588, 592, 620, 649, 681, 719, 728, 763, 774, 780, 785, 812, 838, 850, 855, 878, 901, 921, 935, 947, 958, 992, 993, 1022, 1037, 1050, 1066, 1088, 1114, 1115, 1134, 1149, 1168, 1184, 1202, 1204, 1209, 1216, 1218, 1258, 1260, 1281, 1294, 1301, 1313, 1325, 1336, 1340, 1351, 1363, 1373, 1375, 1396, 1405, 1416, 1433, 1453, 1478, 1488, 1494, 1498, 1511, 1555, 1618, 1681, 1775, 3030, 3035, 3038, 3044, 3046, 3048, 3056, 3088, 3090, 3100, 3103, 3105, 3108, 3109, 3269, 3277, 3604, 3620
Zero-point energy: 830 kJ/mol
Entropy at 298.15 K (vibrations below 60 cm^-1 counted as 60): 607.0 J/(mol K)
Rotational constants (GHz): 0.444, 0.142, 0.128